**Enthalpies of isomers of C6H11NO3, computed (gas phase, 298.15 K, from a machine-learned potential, ±1.9 kJ/mol)**

isomer	relative enthalpy (kJ/mol)
CC(C)(C)C(=O)C[N+](=O)[O-]	328
COC(=O)[C@H](N)C[C@@H]1CO1	180
COC(=O)C[C@H](N)[C@H]1CO1	171
N[C@H](CC(=O)O)C[C@@H]1CO1	124
CN(C)CC(=O)CC(=O)O	76
CC(=O)OC(=O)CN(C)C	74
CC(=O)NC(=O)CCCO	3
CC(=O)C[C@H](N)CC(=O)O	0